## Reaction energies (calculated, gas phase, 298.15 K, ±2 to 5 kJ/mol)

reaction: type; reaction enthalpy (kJ/mol)
OC1CSCC2NC12Cl ⇌ OC1CSCC2=C1N2 + Cl: loss of hydrogen chloride; 257
OC1CSCC2NC12Cl + ClCl ⇌ OC1C(Cl)SCC2NC21Cl + Cl: chlorination of a saturated carbon; -113
OC1NCCCS1 ⇌ O=C1NCCCS1 + [H][H]: loss of hydrogen from the alcohol; -2
OC1NCCCS1 + ClCl ⇌ OC1(Cl)NCCCS1 + Cl: chlorination of a saturated carbon; -135
OC1NCCO1 + ClCl ⇌ OC1NCC(Cl)O1 + Cl: chlorination of a saturated carbon; -139
OC1NCCO1 + ClCl ⇌ OC1(Cl)NCCO1 + Cl: chlorination of a saturated carbon; -144
OC=CC(CCn1cc(C(F)(F)F)nn1)Nc1ccon1 + [H][H] ⇌ OCCC(CCn1cc(C(F)(F)F)nn1)Nc1ccon1: hydrogenation of the C=C bond; -91
OC=CC(CCn1cc(C(F)(F)F)nn1)Nc1ccon1 + C ⇌ CCCn1cc(C(F)(F)F)nn1 + OC=CCNc1ccon1: exchange of groups with methane; 28
OCC(CNc1nc2c([nH]1)COCC2)n1ccnn1 + O[N+](=O)[O-] ⇌ O=[N+]([O-])c1cn(C(CO)CNc2nc3c([nH]2)COCC3)nn1 + O: nitration of the aromatic ring with nitric acid; -93
OCC(CNc1nc2c([nH]1)COCC2)n1ccnn1 + C ⇌ CCNc1nc2c([nH]1)COCC2 + OCCn1ccnn1: exchange of groups with methane; 45
OCC(F)(C=NO)c1nnsc1Cl + C ⇌ CC=NO + OCC(F)c1nnsc1Cl: exchange of groups with methane; 13
OCC(F)(C=NO)c1nnsc1Cl ⇌ O=CC(F)(C=NO)c1nnsc1Cl + [H][H]: loss of hydrogen from the alcohol; 103